Isomers (calculated, gas phase, 298.15 K):

C11H19ClN2O4 (±3 kJ/mol)

isomer                                              enthalpy above the lowest of these (kJ/mol)
COC(=O)[C@@H](CO)N1[C@H](Cl)C[C@@]2(N)CCCO[C@@H]12  0
C=C[C@@]1([C@](O)(CO)NO)COC[C@@H]2CCN[C@@]21Cl      250

C7H8N2O2 (±2 kJ/mol)

isomer                   enthalpy above the lowest of these (kJ/mol)
CC(=O)Nc1cnccc1O         0
COC(=O)c1cnccc1N         9
CC(=O)Nc1ccncc1O         9
NCc1cnccc1C(=O)O         16
NC(=O)c1ccncc1CO         23
CC(=O)Oc1ccncc1N         33
COc1ccncc1C(N)=O         47
COc1cnccc1C(N)=O         57
O=C(O)c1nc(C2CC2)c[nH]1  58
C=Cc1c[nH]c(C(=O)OC)n1   78
C=Cc1nc(C(=O)OC)c[nH]1   79
CCc1cnccc1[N+](=O)[O-]   329

C6H6O2 (±0.8 kJ/mol)

isomer           enthalpy above the lowest of these (kJ/mol)
C#C/C=C/C(=O)OC  0
C#C/C=C\C(=O)OC  11